## Proton affinity by substituent, computed (gas phase, 298.15 K, machine-learned potential, ±2 kJ/mol)

| substituent | molecule | product | proton affinity (kJ/mol) |
| --- | --- | --- | --- |
| isopropyl | CSc1cnc(C(C)C)nc1 | CSc1cnc(C(C)C)[nH+]c1 | 933 |
| ethynyl | C#Cc1ncc(SC)cn1 | C#Cc1ncc(SC)c[nH+]1 | 909 |
| acetyl | CSc1cnc(C(C)=O)nc1 | CSc1cnc(C(C)=O)[nH+]c1 | 929 |
| chloro | CSc1cnc(Cl)nc1 | CSc1cnc(Cl)[nH+]c1 | 884 |
| phenyl | CSc1cnc(-c2ccccc2)nc1 | CSc1cnc(-c2ccccc2)[nH+]c1 | 932 |

| substituent | molecule | product | proton affinity (kJ/mol) |
| --- | --- | --- | --- |
| chloro | CC(C)N1CCOC(Cl)C1 | CC(C)N1CC[OH+]C(Cl)C1 | 796 |
| methoxy | COC1CN(C(C)C)CCO1 | COC1CN(C(C)C)CC[OH+]1 | 850 |
| acetyl | CC(=O)C1CN(C(C)C)CCO1 | CC(=O)C1CN(C(C)C)CC[OH+]1 | 850 |
| ethynyl | C#CC1CN(C(C)C)CCO1 | C#CC1CN(C(C)C)CC[OH+]1 | 829 |
| trifluoromethyl | CC(C)N1CCOC(C(F)(F)F)C1 | CC(C)N1CC[OH+]C(C(F)(F)F)C1 | 790 |